**Calculated isomers of C7H10ClN (isolated molecules, 298.15 K, ±0.8 kJ/mol)**

| isomer | ΔH relative to the lowest isomer listed (kJ/mol) |
| --- | --- |
| C#CCCN(C)/C=C/Cl | 0 |
| C#CCCN(C)/C=C\Cl | 10 |